# Bond strengths, computed (gas phase, 298.15 K, some bonds left out, machine-learned potential, ±0.5 kcal/mol)

## C=CC=NC(=O)CC(C)C

bond: radicals formed; bond dissociation enthalpy (kcal/mol)
- C-C: C=CC=N[C]=O + [CH2]C(C)C; 64.4
- C-N: C=CC=[N] + CC(C)C[C]=O; 78.1
- C-C: [CH2]C(=O)N=CC=C + C[CH]C; 83.2
- C-C: C=CC=NC(=O)C[CH]C + [CH3]; 88.6
- C-H: C=CC=NC(=O)[CH]C(C)C + [H]; 92.5
- C-H: C=CC=NC(=O)C[C](C)C + [H]; 96.9
- C-H: C=C[C]=NC(=O)CC(C)C + [H]; 98.3
- C-H: [CH2]C(C)CC(=O)N=CC=C + [H]; 101.9
- C-C: [CH]=C + [CH]=NC(=O)CC(C)C; 105.8
- C-H: [CH]=CC=NC(=O)CC(C)C + [H]; 112.1
- C-H: C=[C]C=NC(=O)CC(C)C + [H]; 112.2

## C=CCC(=O)N=C

- C-C: [CH2]C=C + C=N[C]=O; 55.3
- C-N: C=CC[C]=O + C=[N]; 73.8
- C-H: C=C[CH]C(=O)N=C + [H]; 82.4
- C-C: [CH]=C + [CH2]C(=O)N=C; 94.9
- C-H: [CH]=NC(=O)CC=C + [H]; 98.2
- C-H: C=[C]CC(=O)N=C + [H]; 109.3
- C-H: [CH]=CCC(=O)N=C + [H]; 111.8

## C=CCC(=O)N=CB(O)O

- C-C: [CH2]C=C + O=[C]N=CB(O)O; 50.9
- C-N: C=CC[C]=O + [N]=CB(O)O; 72.7
- C-H: C=C[CH]C(=O)N=CB(O)O + [H]; 80.7
- C-H: C=CCC(=O)N=[C]B(O)O + [H]; 93.4
- C-C: [CH]=C + [CH2]C(=O)N=CB(O)O; 94.9
- C-B: [CH]=NC(=O)CC=C + O[B]O; 103.7
- C-H: C=[C]CC(=O)N=CB(O)O + [H]; 109.3
- C-H: [CH]=CCC(=O)N=CB(O)O + [H]; 112.0
- O-H: C=CCC(=O)N=CB([O])O + [H]; 117.7

## C=CCC(=O)N=CBr

- C-C: [CH2]C=C + O=[C]N=CBr; 59.5
- C-Br: [CH]=NC(=O)CC=C + [Br]; 71.9
- C-N: C=CC[C]=O + [N]=CBr; 77.8
- C-H: C=C[CH]C(=O)N=CBr + [H]; 82.8
- C-C: [CH]=C + [CH2]C(=O)N=CBr; 95.7
- C-H: C=CCC(=O)N=[C]Br + [H]; 99.1
- C-H: C=[C]CC(=O)N=CBr + [H]; 109.5
- C-H: [CH]=CCC(=O)N=CBr + [H]; 112.1